Dissociation curves, calculated (isolated molecules, molecules kept rigid in the shapes that they have in contact, zero with the same shapes far apart, machine-learned potential, ±0.4 kJ/mol)

N#CC/C=C/F and trimethylamine (CN(C)C), C···N:

distance (Å),interaction energy (kJ/mol)
2.90,-11
3.10,-21
3.30,-24
3.50,-22
3.70,-20
4.00,-15
4.30,-12
4.80,-7
5.30,-5
6.30,-2
7.30,-1
9.30,0

dimethyl ether (COC) and 2-pyridone (O=c1cccc[nH]1), O···H:

distance (Å),interaction energy (kJ/mol)
1.47,-11
1.67,-33
1.87,-38
2.07,-35
2.27,-30
2.57,-23
2.87,-16
3.37,-10
3.87,-6
4.87,-3
5.87,-1
7.87,0

C[C@@H](F)S and acetaldehyde (CC=O), S···C:

distance (Å),interaction energy (kJ/mol)
3.03,-10
3.23,-17
3.43,-19
3.63,-18
3.83,-16
4.13,-12
4.43,-9
4.93,-6
5.43,-4
6.43,-2
7.43,-1
9.43,0

F/C=C/Br and formaldehyde (C=O), Br···C:

distance (Å),interaction energy (kJ/mol)
3.47,-8
3.67,-13
3.87,-14
4.07,-13
4.27,-12
4.57,-9
4.87,-7
5.37,-4
5.87,-2
6.87,-1
7.87,0
9.87,0

NCC1=CCC1 and fluorobenzene (Fc1ccccc1), C···C:

distance (Å),interaction energy (kJ/mol)
3.19,-7
3.39,-14
3.59,-15
3.79,-14
3.99,-13
4.29,-10
4.59,-7
5.09,-4
5.59,-3
6.59,-1
7.59,-1
9.59,0

propionic acid (CCC(=O)O) and toluene (Cc1ccccc1), C···C:

distance (Å),interaction energy (kJ/mol)
2.88,-10
3.08,-21
3.28,-23
3.48,-22
3.68,-19
3.98,-15
4.28,-11
4.78,-7
5.28,-4
6.28,-2
7.28,-1
9.28,0